Reaction enthalpies from bond strengths (computed, isolated molecules, 298.15 K, bond dissociation enthalpies in kJ/mol, machine-learned potential, ±3 kJ/mol)

CC(=O)c1cc2cccc(C(=O)O)c2[nH]1 + ClCl -> O=C(O)c1cccc2cc(Cl)[nH]c12 + CC(=O)Cl; broken C-C in CC(=O)c1cc2cccc(C(=O)O)c2[nH]1 449.9, Cl-Cl in ClCl 242.0; formed C-Cl in O=C(O)c1cccc2cc(Cl)[nH]c12 424.5, C-Cl in CC(=O)Cl 352.4; ΔH 691.9 - 776.9 = -85.0 kJ/mol

CCc1ccc2ccc(C(C)=O)cc2n1 + OO -> O + CC(=O)c1ccc2ccc(CCO)nc2c1; broken H-C in CCc1ccc2ccc(C(C)=O)cc2n1 425.4, O-O in OO 209.5; formed H-O in O 496.4, C-O in CC(=O)c1ccc2ccc(CCO)nc2c1 406.1; ΔH 634.9 - 902.5 = -267.6 kJ/mol

O=C(OCc1ncon1)c1ccccc1 + CCl -> COC(=O)c1ccccc1 + ClCc1ncon1; broken O-C in O=C(OCc1ncon1)c1ccccc1 323.3, C-Cl in CCl 349.7; formed O-C in COC(=O)c1ccccc1 366.3, C-Cl in ClCc1ncon1 303.1; ΔH 673.0 - 669.4 = 3.6 kJ/mol